# Bond lengths and angles, computed (isolated molecules, atoms numbered as in the SMILES, hydrogens last)

## CC(=O)c1cn(C#Cc2ccnnn2)nn1

bond	length (Å)
C1-C2	1.499
C2=O3	1.213
C2-C4	1.480
C4:C5	1.368
C5:N6	1.356
N6-C7	1.347
C7#C8	1.204
C8-C9	1.427
C9:C10	1.386
C10:C11	1.379
C11:N12	1.336
N12:N13	1.323
N13:N14	1.318
N6:N15	1.379
N15:N16	1.284
N16:C4	1.371
N14:C9	1.346

angle	value (degrees)
C1-C2-O3	123.6
C1-C2-C4	116.9
O3-C2-C4	119.5
C2-C4-C5	128.0
C2-C4-N16	123.5
C5-C4-N16	108.6
C4-C5-N6	104.1
C5-N6-C7	128.5
C5-N6-N15	110.6
C7-N6-N15	120.8
N6-C7-C8	179.5
C7-C8-C9	178.7
C8-C9-C10	121.9
C8-C9-N14	116.4

## NCc1cccc(C(=O)Cc2ccccc2)c1

bond	length (Å)
N1-C2	1.460
C2-C3	1.509
C3:C4	1.393
C4:C5	1.393
C5:C6	1.386
C6:C7	1.396
C7-C8	1.493
C8=O9	1.215
C8-C10	1.519
C10-C11	1.512
C11:C12	1.393
C12:C13	1.391
C13:C14	1.390
C14:C15	1.391
C15:C16	1.390
C7:C17	1.394
C17:C3	1.392
C16:C11	1.396

angle	value (degrees)
N1-C2-C3	111.5
C2-C3-C4	120.3
C2-C3-C17	120.8
C4-C3-C17	118.8
C3-C4-C5	120.8
C4-C5-C6	120.1
C5-C6-C7	119.8
C6-C7-C8	118.5
C6-C7-C17	119.7
C8-C7-C17	121.7
C7-C8-O9	120.9
C7-C8-C10	118.8
O9-C8-C10	120.2
C8-C10-C11	110.9

## Cc1ccc([C@H](N[N+](=O)[O-])C(=O)O)cc1

bond	length (Å)
C1-C2	1.502
C2:C3	1.394
C3:C4	1.389
C4:C5	1.391
C5-C6	1.511
C6-N7	1.452
N7-N8	1.391
N8=O9	1.214
N8-O10	1.218
C6-C11	1.522
C11=O12	1.202
C11-O13	1.338
C5:C14	1.394
C14:C15	1.389
C15:C2	1.394

angle	value (degrees)
C1-C2-C3	120.9
C1-C2-C15	120.8
C3-C2-C15	118.3
C2-C3-C4	121.0
C3-C4-C5	120.3
C4-C5-C6	120.2
C4-C5-C14	119.2
C6-C5-C14	120.5
C5-C6-N7	108.2
C5-C6-C11	110.1
N7-C6-C11	111.2
C6-N7-N8	115.2
N7-N8-O9	116.1
N7-N8-O10	116.7

## N/C=C\[C@H]1C[C@H]1c1ccncc1

bond	length (Å)
N1-C2	1.389
C2=C3	1.340
C3-C4	1.483
C4-C5	1.508
C5-C6	1.505
C6-C7	1.480
C7:C8	1.394
C8:C9	1.388
C9:N10	1.335
N10:C11	1.336
C11:C12	1.389
C6-C4	1.518
C12:C7	1.395

angle	value (degrees)
N1-C2-C3	124.9
C2-C3-C4	122.2
C3-C4-C5	120.7
C3-C4-C6	121.1
C5-C4-C6	59.7
C4-C5-C6	60.5
C5-C6-C7	122.4
C5-C6-C4	59.8
C7-C6-C4	121.5
C6-C7-C8	119.4
C6-C7-C12	124.1
C8-C7-C12	116.6
C7-C8-C9	119.8
C8-C9-N10	123.9

## N/C=C\[C@H]1C[C@@H]1c1ccncc1

bond	length (Å)
N1-C2	1.389
C2=C3	1.340
C3-C4	1.483
C4-C5	1.495
C5-C6	1.507
C6-C7	1.476
C7:C8	1.396
C8:C9	1.388
C9:N10	1.336
N10:C11	1.335
C11:C12	1.389
C6-C4	1.523
C12:C7	1.394

angle	value (degrees)
N1-C2-C3	125.1
C2-C3-C4	122.1
C3-C4-C5	120.8
C3-C4-C6	118.7
C5-C4-C6	59.9
C4-C5-C6	61.0
C5-C6-C7	121.5
C5-C6-C4	59.1
C7-C6-C4	119.7
C6-C7-C8	123.0
C6-C7-C12	120.4
C8-C7-C12	116.6
C7-C8-C9	119.4
C8-C9-N10	124.2

## COC(=O)c1cccc(NC(=O)CS)c1

bond	length (Å)
C1-O2	1.431
O2-C3	1.341
C3=O4	1.207
C3-C5	1.487
C5:C6	1.394
C6:C7	1.388
C7:C8	1.391
C8:C9	1.397
C9-N10	1.405
N10-C11	1.357
C11=O12	1.217
C11-C13	1.525
C13-S14	1.809
C9:C15	1.393
C15:C5	1.389

angle	value (degrees)
C1-O2-C3	114.2
O2-C3-O4	123.3
O2-C3-C5	112.5
O4-C3-C5	124.3
C3-C5-C6	122.4
C3-C5-C15	117.3
C6-C5-C15	120.3
C5-C6-C7	119.0
C6-C7-C8	121.4
C7-C8-C9	119.2
C8-C9-N10	123.4
C8-C9-C15	119.8
N10-C9-C15	116.8
C9-N10-C11	128.3